Bond dissociation enthalpy by substituent, computed (gas phase, 298.15 K, ±0.5 kcal/mol)

substituent,molecule,product,bond dissociation enthalpy (kcal/mol)
cyclopropyl,CCC(C)(C)CC1CC1,[CH2]C(C)(CC)CC1CC1 + [H],101.9
methoxy,CCC(C)(C)COC,[CH2]C(C)(CC)COC + [H],102.0
formyl,CCC(C)(C)CC=O,[CH2]C(C)(CC)CC=O + [H],102.1
methylsulfonyl,CCC(C)(C)CS(C)(=O)=O,[CH2]C(C)(CC)CS(C)(=O)=O + [H],102.5
trifluoromethyl,CCC(C)(C)CC(F)(F)F,[CH2]C(C)(CC)CC(F)(F)F + [H],102.5

substituent,molecule,product,bond dissociation enthalpy (kcal/mol)
tert-butyl,CS(=O)CO[SiH2]C(C)(C)C,[CH2]S(C)=O + CC(C)(C)[SiH2][O],94.8
phenyl,CS(=O)CO[SiH2]c1ccccc1,[CH2]S(C)=O + [O][SiH2]c1ccccc1,96.1
4-pyridyl,CS(=O)CO[SiH2]c1ccncc1,[CH2]S(C)=O + [O][SiH2]c1ccncc1,97.8
2-thienyl,CS(=O)CO[SiH2]c1cccs1,[CH2]S(C)=O + [O][SiH2]c1cccs1,98.0
2-hydroxyethyl,CS(=O)CO[SiH2]CCO,[CH2]S(C)=O + [O][SiH2]CCO,99.8

substituent,molecule,product,bond dissociation enthalpy (kcal/mol)
amino,C#CCC(N)C=O,C#C[CH]C(N)C=O + [H],89.3
H,C#CCCC=O,C#C[CH]CC=O + [H],89.5
methoxy,C#CCC(C=O)OC,C#C[CH]C(C=O)OC + [H],89.6
fluoromethyl,C#CCC(C=O)CF,C#C[CH]C(C=O)CF + [H],89.7
4-fluorophenyl,C#CCC(C=O)c1ccc(F)cc1,C#C[CH]C(C=O)c1ccc(F)cc1 + [H],90.1